Electron affinities of radicals, computed (gas phase, 298.15 K, from a machine-learned potential, ±0.5 kcal/mol)

radical: anion | electron affinity (kcal/mol)
- COC([CH]C#N)=NCO: COC([CH-]C#N)=NCO | 64.8
- COC(CC#N)=NC[O]: COC(CC#N)=NC[O-] | 64.8
- [NH]CC1CCC1N: [NH-]CC1CCC1N | 24.3
- [NH]C1CCC1CN: [NH-]C1CCC1CN | 26.8
- [CH2]S(=O)(=O)CC=NCN: [CH2-]S(=O)(=O)CC=NCN | 58.0
- CS(=O)(=O)[CH]C=NCN: CS(=O)(=O)[CH-]C=NCN | 65.3
- CS(=O)(=O)CC=NC[NH]: CS(=O)(=O)CC=NC[NH-] | 41.0
- CSc1cccnc1[NH]: CSc1cccnc1[NH-] | 51.6
- O=C[CH]N=CC(=O)O: O=C[CH-]N=CC(=O)O | 66.8